Deprotonation enthalpy by substituent, calculated (isolated molecules, 298.15 K, ±0.02 eV)

substituent: molecule | product | deprotonation enthalpy (eV)
cyano: C=CC(OC(=O)CC#N)SC | C=CC(OC(=O)[CH-]C#N)SC | 14.480
4-methoxyphenyl: C=CC(OC(=O)Cc1ccc(OC)cc1)SC | C=CC(OC(=O)[CH-]c1ccc(OC)cc1)SC | 15.180
dimethylphosphino: C=CC(OC(=O)CP(C)C)SC | C=CC(OC(=O)[CH-]P(C)C)SC | 15.281
H: C=CC(OC(C)=O)SC | C=CC(OC([CH2-])=O)SC | 15.719
isopropyl: C=CC(OC(=O)CC(C)C)SC | C=CC(OC(=O)[CH-]C(C)C)SC | 15.750

2-oxopropyl: CC(=O)CCC(N)(C#N)CCO | CC(=O)CCC([NH-])(C#N)CCO | 15.534
4-pyridyl: N#CC(N)(CCO)Cc1ccncc1 | N#CC([NH-])(CCO)Cc1ccncc1 | 15.599
isopropenyl: C=C(C)CC(N)(C#N)CCO | C=C(C)CC([NH-])(C#N)CCO | 15.706
tert-butyl: CC(C)(C)CC(N)(C#N)CCO | CC(C)(C)CC([NH-])(C#N)CCO | 15.711
cyclopropyl: N#CC(N)(CCO)CC1CC1 | N#CC([NH-])(CCO)CC1CC1 | 15.724